# Calculated geometry (isolated molecules, Å, at the energy minimum)

46
C19H23N3O
C -1.5329 -0.6267 5.2613
C -1.6401 -0.4108 -2.9362
H -0.6235 -2.7026 2.1049
H -1.8765 -2.5819 -2.6565
C 0.4453 -0.7197 0.6722
C 0.0413 -0.0285 1.9385
H -0.3411 0.8265 -0.3632
H 2.6620 1.1336 -0.7938
H 3.7722 0.6968 -2.0685
C 2.1835 1.9968 -2.6981
H 0.9270 2.6527 -1.1085
C -1.8348 -1.9618 5.2031
C -0.4149 1.8145 -2.5912
C -1.5105 -2.7082 4.0492
C 2.7133 0.8411 -1.8467
H -2.3194 -2.4481 6.0375
H 0.7979 1.8667 1.3127
H 0.2571 0.1698 -3.7771
H 0.3015 -2.4802 -1.3361
H -2.4410 0.1945 -2.5114
H 0.7598 3.6038 -2.5549
H -0.8245 1.9593 5.0806
H 2.4693 -1.2379 -1.3705
H -1.1879 1.9949 -1.8367
C 0.2991 1.3123 2.0985
H -1.7738 -0.0391 6.1372
C -0.8990 0.0036 4.1656
C -0.5726 -0.7419 3.0085
C -1.4528 -1.7171 -2.1501
H -1.9264 -1.6363 -1.1641
H -1.8954 -0.6081 -3.9752
H 2.0968 1.6875 -3.7437
H 2.9270 2.7954 -2.6778
C -0.8919 -2.1222 2.9735
H -0.8202 2.2434 -3.5100
C -0.2776 0.3141 -2.8381
N 0.0005 2.0316 3.2120
H -1.7493 -3.7620 4.0167
C 0.5150 -0.5143 -1.8133
N 0.1820 -0.0258 -0.4585
O 0.9769 -1.8242 0.6749
C -0.5797 1.3847 4.1935
H 2.1779 -0.8587 -3.0600
N -0.0017 -1.8436 -2.0626
C 2.0219 -0.5019 -2.0403
C 0.8601 2.5781 -2.1973
SMILES: O=C(N[C@]12CCCCC[C@@H]1CCN2)c1cncc2ccccc12